## Bond dissociation enthalpy by substituent (computed, isolated molecules, 298.15 K, machine-learned potential, ±0.5 kcal/mol)

| substituent | molecule | product | bond dissociation enthalpy (kcal/mol) |
| --- | --- | --- | --- |
| carbamoyl | CC(CO)CC(N)=O | CC([CH]C(N)=O)CO + [H] | 94.7 |
| phenyl | CC(CO)Cc1ccccc1 | CC([CH]c1ccccc1)CO + [H] | 87.7 |
| bromo | CC(CO)CBr | CC([CH]Br)CO + [H] | 99.1 |
| methylthio | CSCC(C)CO | CS[CH]C(C)CO + [H] | 92.7 |
| hydroxy | CC(CO)CO | CC([CH]O)CO + [H] | 93.7 |

| substituent | molecule | product | bond dissociation enthalpy (kcal/mol) |
| --- | --- | --- | --- |
| methyl | Cc1cc2ccc(Cl)cc2o1 | Cc1cc2c[c]c(Cl)cc2o1 + [H] | 114.8 |
| cyano | N#Cc1cc2ccc(Cl)cc2o1 | N#Cc1cc2c[c]c(Cl)cc2o1 + [H] | 115.2 |
| cyclopropyl | Clc1ccc2cc(C3CC3)oc2c1 | Clc1[c]cc2cc(C3CC3)oc2c1 + [H] | 114.8 |
| isopropyl | CC(C)c1cc2ccc(Cl)cc2o1 | CC(C)c1cc2c[c]c(Cl)cc2o1 + [H] | 114.8 |
| aminomethyl | NCc1cc2ccc(Cl)cc2o1 | NCc1cc2c[c]c(Cl)cc2o1 + [H] | 114.9 |

| substituent | molecule | product | bond dissociation enthalpy (kcal/mol) |
| --- | --- | --- | --- |
| isopropenyl | C=C(C)CC(O)(C#N)SC | C=C(C)[CH]C(O)(C#N)SC + [H] | 89.0 |
| nitro | CSC(O)(C#N)C[N+](=O)[O-] | CSC(O)(C#N)[CH][N+](=O)[O-] + [H] | 99.8 |
| dimethylamino | CSC(O)(C#N)CN(C)C | CSC(O)(C#N)[CH]N(C)C + [H] | 93.9 |
| propynyl | CC#CCC(O)(C#N)SC | CC#C[CH]C(O)(C#N)SC + [H] | 90.1 |
| 4-methoxyphenyl | COc1ccc(CC(O)(C#N)SC)cc1 | COc1ccc([CH]C(O)(C#N)SC)cc1 + [H] | 90.1 |